# Enthalpies of isomers of C17H17N, computed (isolated molecules, 298.15 K, machine-learned potential, ±0.8 kcal/mol)

isomer: enthalpy above the lowest of these (kcal/mol)
- CCc1ccc2c(Cc3ccccc3)c[nH]c2c1: 5.4
- CCc1c[nH]c2cc(Cc3ccccc3)ccc12: 5.9
- CCc1cccc2cc(Cc3ccccc3)[nH]c12: 2.9
- CC(C)(C)c1cccc(-c2ccc(C#N)cc2)c1: 8.8
- CC(C)c1c[nH]c2cc(-c3ccccc3)ccc12: 2.5
- CC(C)c1cc2cccc(-c3ccccc3)c2[nH]1: 0.0
- CC(C)c1ccc2c(-c3ccccc3)c[nH]c2c1: 2.7
- CCc1cc2cccc(Cc3ccccc3)c2[nH]1: 1.5